Deprotonation enthalpies of COCNC(=O)C(N)S (computed, gas phase, 298.15 K, ±2 kJ/mol)

ion formed	atom	deprotonation enthalpy (kJ/mol)
COCNC(=O)C(N)[S-]	S	1409.9
COC[N-]C(=O)C(N)S	N	1456.0
COCNC(=O)[C-](N)S	C	1505.6